Enthalpies of isomers, computed (isolated molecules, 298.15 K)

C5H6F3NO3 (±0.2 kcal/mol):

isomer,enthalpy above the lowest of these (kcal/mol)
O=NO[C@H]1C[C@H](C(F)(F)F)CO1,0.0
O=NO[C@H]1C[C@@H](C(F)(F)F)CO1,0.8

C16H27N3O3 (±0.3 kcal/mol):

isomer,enthalpy above the lowest of these (kcal/mol)
CO[C@H]1C[C@H](/C=N\O)CC[C@@H]([C@H](O)c2[nH]ncc2C(C)C)C1,0.0
CO[C@H]1C[C@H](/C=N/O)CC[C@H]([C@H](O)c2[nH]ncc2C(C)C)C1,0.7
CO[C@H]1C[C@H](/C=N\O)CC[C@H]([C@H](O)c2[nH]ncc2C(C)C)C1,1.5
CO[C@H]1C[C@H](/C=N\O)CC[C@@H]([C@@H](O)c2[nH]ncc2C(C)C)C1,2.7

C5H11N3O3S (±0.2 kcal/mol):

isomer,enthalpy above the lowest of these (kcal/mol)
CC(=O)N[C@H]1CN[C@@H]1S(N)(=O)=O,0.0
CC(=O)N[C@H]1CN[C@H]1S(N)(=O)=O,2.5

C8H15O2PS (±0.5 kcal/mol):

isomer,enthalpy above the lowest of these (kcal/mol)
CC(=O)CCSC(=O)CP(C)C,0.0
C=CO[C@H](/C=C\P(C)C)[S@](C)=O,61.2
C=C[C@H](O/C=C/P(C)C)[S@](C)=O,61.3

C14H24N6O3 (±0.3 kcal/mol):

isomer,enthalpy above the lowest of these (kcal/mol)
O=C(O)n1nnnc1OCCCN1CCCCC[C@H]2CCN[C@@H]21,0.0
O=C(O)n1nnnc1OCCCN1CCCCC[C@H]2CCN[C@H]21,4.7

C13H15F3N2 (±0.3 kcal/mol):

isomer,enthalpy above the lowest of these (kcal/mol)
C=C[C@H](N/C=C/CN)c1ccc(C(F)(F)F)cc1,0.0
C=C[C@H](N/C=C\CN)c1ccc(C(F)(F)F)cc1,0.4

C13H24N2O2S2 (±0.3 kcal/mol):

isomer,enthalpy above the lowest of these (kcal/mol)
CN(C)[C@H]1CS[C@@H](CS[C@H]2CCCC[C@H]2C(=O)O)N1,0.0
CN(C)[C@H]1CS[C@@H](CS[C@H]2CCCC[C@@H]2C(=O)O)N1,2.3
CN(C)[C@H]1CS[C@H](CS[C@H]2CCCC[C@H]2C(=O)O)N1,2.6
CN(C)[C@H]1CS[C@H](CS[C@@H]2CCCC[C@@H]2C(=O)O)N1,2.9

C11H19N3O (±0.7 kcal/mol):

isomer,enthalpy above the lowest of these (kcal/mol)
CN(C)[C@H]1[C@H](C(N)=O)CCCC[C@H]1C#N,0.0
CCOC(C)(C)c1nccc(N(C)C)n1,7.5
CN(C)[C@H]1CCCC[C@@H]1Oc1ccn[nH]1,27.5
C#C[C@H]1C[C@@H](NC)[C@@H]2N[C@H](NC)OC[C@H]21,59.4
OCC[C@H]1N[C@]2(/C=N\C3CCCC3)N[C@H]12,66.2